**Conformers (computed, gas phase, atoms numbered as in the SMILES, hydrogens last, ±0.1 kcal/mol)**

O/N=C/[C@@]1(O)C[C@H](C#C[C@@H]2CCSCc3ocnc3C2)CO1

conformer	shape	ΔE (kcal/mol)
1	H23-O1-N2-C3 179°; N2-C3-C4-O5 9°; C3-C4-O5-H25 -33°	0.00
2	H23-O1-N2-C3 179°; N2-C3-C4-O5 8°; C3-C4-O5-H25 -33°	0.31
3	H23-O1-N2-C3 179°; N2-C3-C4-O5 8°; C3-C4-O5-H25 -33°	0.89
4	H23-O1-N2-C3 179°; N2-C3-C4-O5 7°; C3-C4-O5-H25 -33°	1.05
5	H23-O1-N2-C3 -180°; N2-C3-C4-O5 -115°; C3-C4-O5-H25 -59°	1.85

O/N=C/C1(OC(F)(F)F)CCCCC1

conformer	shape	ΔE (kcal/mol)
1	H15-O1-N2-C3 179°; N2-C3-C4-O5 143°; C3-C4-O5-C6 -70°; C4-O5-C6-F7 164°; C3 on C4 equatorial; O5 on C4 axial	0.00
2	H15-O1-N2-C3 179°; N2-C3-C4-O5 130°; C3-C4-O5-C6 -77°; C4-O5-C6-F7 -78°; C3 on C4 axial; O5 on C4 equatorial	0.67
3	H15-O1-N2-C3 179°; N2-C3-C4-O5 96°; C3-C4-O5-C6 76°; C4-O5-C6-F7 -165°; C3 on C4 axial; O5 on C4 equatorial	1.25
4	H15-O1-N2-C3 180°; N2-C3-C4-O5 100°; C3-C4-O5-C6 67°; C4-O5-C6-F7 -167°; C3 on C4 equatorial; O5 on C4 axial	1.61
5	H15-O1-N2-C3 -179°; N2-C3-C4-O5 -115°; C3-C4-O5-C6 157°; C4-O5-C6-F7 49°; C3 on C4 axial; O5 on C4 equatorial	2.26

O/N=C\C1(OC(F)(F)F)CCCCC1

conformer	shape	ΔE (kcal/mol)
1	H15-O1-N2-C3 180°; N2-C3-C4-O5 -177°; C3-C4-O5-C6 -75°; C4-O5-C6-F7 40°; C3 on C4 equatorial; O5 on C4 axial	0.00
2	H15-O1-N2-C3 -179°; N2-C3-C4-O5 50°; C3-C4-O5-C6 66°; C4-O5-C6-F7 -159°; C3 on C4 equatorial; O5 on C4 axial	1.41
3	H15-O1-N2-C3 -178°; N2-C3-C4-O5 54°; C3-C4-O5-C6 71°; C4-O5-C6-F7 79°; C3 on C4 axial; O5 on C4 equatorial	1.52
4	H15-O1-N2-C3 -178°; N2-C3-C4-O5 108°; C3-C4-O5-C6 -45°; C4-O5-C6-F7 -163°; C3 on C4 axial; O5 on C4 equatorial	2.53
5	H15-O1-N2-C3 -178°; N2-C3-C4-O5 60°; C3-C4-O5-C6 153°; C4-O5-C6-F7 49°; C3 on C4 axial; O5 on C4 equatorial	3.42

O/N=C/[C@@]1(OC(F)(F)F)SS[C@@]2(C(F)(F)F)NCC[C@]12C(F)F

conformer	shape	ΔE (kcal/mol)
1	H24-O1-N2-C3 -180°; N2-C3-C4-O5 -120°; C3-C4-O5-C6 50°; C4-O5-C6-F7 -80°; S11-C12-C13-F14 75°	0.00
2	H24-O1-N2-C3 -180°; N2-C3-C4-O5 66°; C3-C4-O5-C6 47°; C4-O5-C6-F7 26°; S11-C12-C13-F14 -45°	0.73
3	H24-O1-N2-C3 179°; N2-C3-C4-O5 -109°; C3-C4-O5-C6 50°; C4-O5-C6-F7 43°; S11-C12-C13-F14 73°	0.97
4	H24-O1-N2-C3 -180°; N2-C3-C4-O5 -122°; C3-C4-O5-C6 51°; C4-O5-C6-F7 41°; S11-C12-C13-F14 -48°	1.00

O/N=C/[C@@]1(OC(F)(F)F)SS[C@]2(C(F)(F)F)NCC[C@@]21C(F)F

conformer	shape	ΔE (kcal/mol)
1	H24-O1-N2-C3 179°; N2-C3-C4-O5 14°; C3-C4-O5-C6 75°; C4-O5-C6-F7 92°; S11-C12-C13-F14 56°	0.00
2	H24-O1-N2-C3 -180°; N2-C3-C4-O5 -126°; C3-C4-O5-C6 68°; C4-O5-C6-F7 77°; S11-C12-C13-F14 67°	0.05
3	H24-O1-N2-C3 179°; N2-C3-C4-O5 -118°; C3-C4-O5-C6 45°; C4-O5-C6-F7 -74°; S11-C12-C13-F14 -58°	0.58
4	H24-O1-N2-C3 -180°; N2-C3-C4-O5 7°; C3-C4-O5-C6 82°; C4-O5-C6-F7 -37°; S11-C12-C13-F14 59°	1.18

O/N=C/[C@@]12CC[C@@H](C#Cc3n[nH]c(C(F)F)n3)O[C@@H]1CCN2

conformer	shape	ΔE (kcal/mol)
1	H23-O1-N2-C3 180°; N2-C3-C4-C5 -106°; N12-C13-C14-F15 80°	0.00
2	H23-O1-N2-C3 180°; N2-C3-C4-C5 -105°; N12-C13-C14-F15 40°	0.02
3	H23-O1-N2-C3 179°; N2-C3-C4-C5 -103°; N12-C13-C14-F15 79°	0.07
4	H23-O1-N2-C3 179°; N2-C3-C4-C5 136°; N12-C13-C14-F15 60°; hydrogen bond N22-H···N2 2.15 Å	0.55
5	H23-O1-N2-C3 -180°; N2-C3-C4-C5 5°; N12-C13-C14-F15 36°	0.97